# Calculated enthalpies of homolysis (isolated molecules, 298.15 K, ±0.5 kcal/mol)

## CC1CCC(C(=O)O)C1

bond,radicals formed,enthalpy of homolysis (kcal/mol)
C-C,[CH3] + O=C(O)C1C[CH]CC1,87.0
C-H,CC1CC[C](C(=O)O)C1 + [H],88.4
C-C,CC1C[CH]CC1 + O=[C]O,89.7
C-H,C[C]1CCC(C(=O)O)C1 + [H],95.2
C-H,CC1C[CH]C(C(=O)O)C1 + [H],97.1
C-H,CC1[CH]CC(C(=O)O)C1 + [H],97.4
C-H,CC1[CH]C(C(=O)O)CC1 + [H],98.3
C-H,[CH2]C1CCC(C(=O)O)C1 + [H],101.6
O-H,CC1CCC(C([O])=O)C1 + [H],109.0
C-O,CC1CCC([C]=O)C1 + [OH],109.1

## CC1CCC(C=O)C1

bond,radicals formed,enthalpy of homolysis (kcal/mol)
C-C,CC1C[CH]CC1 + [CH]=O,80.6
C-H,CC1CC[C](C=O)C1 + [H],85.5
C-C,[CH3] + O=CC1C[CH]CC1,86.9
C-H,CC1CCC([C]=O)C1 + [H],89.2
C-H,C[C]1CCC(C=O)C1 + [H],95.0
C-H,CC1[CH]C(C=O)CC1 + [H],96.7
C-H,CC1[CH]CC(C=O)C1 + [H],97.1
C-H,CC1C[CH]C(C=O)C1 + [H],97.2
C-H,[CH2]C1CCC(C=O)C1 + [H],101.4